## Enthalpies of isomers (computed, isolated molecules, 298.15 K)

### C6H10O3 (±0.008 eV)

| isomer | ΔH relative to the lowest isomer listed (eV) |
| --- | --- |
| O=C1CC[C@@H](O)C[C@@H]1O | 0.000 |
| O=C1CC[C@@H](O)C[C@H]1O | 0.035 |

### C18H28N2O2Si (±0.04 eV)

| isomer | ΔH relative to the lowest isomer listed (eV) |
| --- | --- |
| COC(=O)[C@@]12CCN[C@@H]1CN([Si](C)(C)C)[C@H]2Cc1ccccc1 | 0.000 |
| C[Si](C)(C)c1ccc(NC(=O)[C@@H]2CCCCN2)c2c1CCCO2 | 0.125 |
| C[Si](C)(C)[C@@H]1NCC[C@@H]2N[C@@H](OC(=O)c3ccccc3)CC[C@H]21 | 0.137 |
| C[Si](C)(C)[C@@H]1C[C@@H]2CN(C(=O)Oc3ccccc3)C[C@H]2CCN1 | 0.598 |

### C13H15FO2 (±0.03 eV)

| isomer | ΔH relative to the lowest isomer listed (eV) |
| --- | --- |
| CC(C)/C(O)=C/C(=O)Cc1ccc(F)cc1 | 0.000 |
| CC(C)C(=O)/C=C\[C@@H](O)c1ccc(F)cc1 | 0.760 |
| C=CO[C@@H](/C=C/c1ccc(F)cc1)CCO | 1.733 |
| C=C[C@@H](OC/C=C/CO)c1ccc(F)cc1 | 2.074 |
| C=C[C@@H](OC/C=C/CF)Oc1ccccc1 | 2.194 |